## Conformers (calculated, isolated molecules, atoms numbered as in the SMILES, hydrogens last, machine-learned potential, ±0.1 kcal/mol)

### C[C@]1(NN)[C@H](CC(=O)c2cccnc2)CCS[C@@H]1F

{"conformer": "1", "shape": "C1-C2-N3-N4 165°; C2-N3-N4-H24 -42°; C2-C5-C6-C7 71°; C5-C6-C7-O8 53°; C6-C7-C9-C10 167°; C1 on C2 axial; N3 on C2 equatorial; C6 on C5 equatorial; F19 on C18 equatorial; hydrogen bond N4-H···O8 2.07 Å", "energy_above_the_lowest_kcal_per_mol": 0.00}
{"conformer": "2", "shape": "C1-C2-N3-N4 -68°; C2-N3-N4-H24 -96°; C2-C5-C6-C7 170°; C5-C6-C7-O8 99°; C6-C7-C9-C10 -4°; C1 on C2 equatorial; N3 on C2 axial; C6 on C5 axial; F19 on C18 axial", "energy_above_the_lowest_kcal_per_mol": 1.09}
{"conformer": "3", "shape": "C1-C2-N3-N4 35°; C2-N3-N4-H24 37°; C2-C5-C6-C7 51°; C5-C6-C7-O8 -113°; C6-C7-C9-C10 -169°; C1 on C2 axial; N3 on C2 equatorial; C6 on C5 equatorial; F19 on C18 equatorial", "energy_above_the_lowest_kcal_per_mol": 1.82}
{"conformer": "4", "shape": "C1-C2-N3-N4 59°; C2-N3-N4-H24 -141°; C2-C5-C6-C7 162°; C5-C6-C7-O8 -2°; C6-C7-C9-C10 -178°", "energy_above_the_lowest_kcal_per_mol": 2.01}
{"conformer": "5", "shape": "C1-C2-N3-N4 170°; C2-N3-N4-H24 98°; C2-C5-C6-C7 160°; C5-C6-C7-O8 100°; C6-C7-C9-C10 171°", "energy_above_the_lowest_kcal_per_mol": 3.45}

### C[C@]1(NN)[C@@H](CC(=O)c2cccnc2)CCS[C@H]1F

{"conformer": "1", "shape": "C1-C2-N3-N4 43°; C2-N3-N4-H24 82°; C2-C5-C6-C7 -162°; C5-C6-C7-O8 7°; C6-C7-C9-C10 -3°; C1 on C2 equatorial; N3 on C2 axial; C6 on C5 equatorial; F19 on C18 equatorial", "energy_above_the_lowest_kcal_per_mol": 0.00}
{"conformer": "2", "shape": "C1-C2-N3-N4 -168°; C2-N3-N4-H24 -79°; C2-C5-C6-C7 -154°; C5-C6-C7-O8 7°; C6-C7-C9-C10 -3°; C1 on C2 equatorial; N3 on C2 axial; C6 on C5 equatorial; F19 on C18 equatorial", "energy_above_the_lowest_kcal_per_mol": 1.55}
{"conformer": "3", "shape": "C1-C2-N3-N4 59°; C2-N3-N4-H24 150°; C2-C5-C6-C7 -80°; C5-C6-C7-O8 -5°; C6-C7-C9-C10 -6°; hydrogen bond N3-H···O8 2.18 Å", "energy_above_the_lowest_kcal_per_mol": 1.59}
{"conformer": "4", "shape": "C1-C2-N3-N4 67°; C2-N3-N4-H24 86°; C2-C5-C6-C7 -161°; C5-C6-C7-O8 9°; C6-C7-C9-C10 176°; C1 on C2 equatorial; N3 on C2 axial; C6 on C5 equatorial; F19 on C18 equatorial", "energy_above_the_lowest_kcal_per_mol": 3.15}
{"conformer": "5", "shape": "C1-C2-N3-N4 64°; C2-N3-N4-H24 82°; C2-C5-C6-C7 -61°; C5-C6-C7-O8 101°; C6-C7-C9-C10 177°; hydrogen bond N3-H···O8 2.19 Å", "energy_above_the_lowest_kcal_per_mol": 3.97}

### C[C@]1(NN)[C@@H](CC(=O)c2cccnc2)CCS[C@@H]1F

{"conformer": "1", "shape": "C1-C2-N3-N4 57°; C2-N3-N4-H24 -93°; C2-C5-C6-C7 -159°; C5-C6-C7-O8 7°; C6-C7-C9-C10 176°; C1 on C2 equatorial; N3 on C2 axial; C6 on C5 equatorial; F19 on C18 axial", "energy_above_the_lowest_kcal_per_mol": 0.00}
{"conformer": "2", "shape": "C1-C2-N3-N4 57°; C2-N3-N4-H24 147°; C2-C5-C6-C7 -165°; C5-C6-C7-O8 -104°; C6-C7-C9-C10 -172°; C1 on C2 equatorial; N3 on C2 axial; C6 on C5 equatorial; F19 on C18 axial", "energy_above_the_lowest_kcal_per_mol": 0.17}
{"conformer": "3", "shape": "C1-C2-N3-N4 -47°; C2-N3-N4-H24 113°; C2-C5-C6-C7 -66°; C5-C6-C7-O8 -57°; C6-C7-C9-C10 -177°; C1 on C2 axial; N3 on C2 equatorial; C6 on C5 axial; F19 on C18 equatorial; hydrogen bond N4-H···O8 2.18 Å", "energy_above_the_lowest_kcal_per_mol": 0.98}
{"conformer": "4", "shape": "C1-C2-N3-N4 -64°; C2-N3-N4-H24 -101°; C2-C5-C6-C7 -164°; C5-C6-C7-O8 60°; C6-C7-C9-C10 13°; C1 on C2 equatorial; N3 on C2 axial; C6 on C5 equatorial; F19 on C18 axial", "energy_above_the_lowest_kcal_per_mol": 1.19}
{"conformer": "5", "shape": "C1-C2-N3-N4 46°; C2-N3-N4-H24 -84°; C2-C5-C6-C7 -163°; C5-C6-C7-O8 8°; C6-C7-C9-C10 177°; C1 on C2 axial; N3 on C2 equatorial; C6 on C5 axial; F19 on C18 equatorial", "energy_above_the_lowest_kcal_per_mol": 3.73}